**Conformers (computed, gas phase, atoms numbered as in the SMILES, hydrogens last, ±0.4 kJ/mol)**

O=C(c1ccccc1)N1CS[C@H]2CCS[C@@H]21:

conformer: shape, relative energy (kJ/mol)
1: O1-C2-C3-C4 36°; O1-C2-N9-C10 -150°, 0.00
2: O1-C2-C3-C4 43°; O1-C2-N9-C10 4°, 1.15
3: O1-C2-C3-C4 -54°; O1-C2-N9-C10 9°, 4.77

O=C(c1ccccc1)c1ccc(C(=O)O)c(Cl)c1:

1: O1-C2-C3-C4 28°; O1-C2-C9-C10 29°; C11-C12-C13-O14 152°; C12-C13-O15-H26 178°, 0.00
2: O1-C2-C3-C4 28°; O1-C2-C9-C10 -146°; C11-C12-C13-O14 -149°; C12-C13-O15-H26 -178°, 1.00
3: O1-C2-C3-C4 26°; O1-C2-C9-C10 -146°; C11-C12-C13-O14 8°; C12-C13-O15-H26 -4°, 8.54
4: O1-C2-C3-C4 -150°; O1-C2-C9-C10 28°; C11-C12-C13-O14 -12°; C12-C13-O15-H26 5°, 9.64
5: O1-C2-C3-C4 -150°; O1-C2-C9-C10 29°; C11-C12-C13-O14 125°; C12-C13-O15-H26 -7°, 20.23

O=C(c1ccccc1)c1ccc(C[C@]2(C(F)(F)F)NCCO2)cn1:

1: O1-C2-C3-C4 -21°; O1-C2-C9-C10 -25°; C11-C12-C13-C14 76°; C12-C13-C14-C15 -178°; C13-C14-C15-F16 61°, 0.00
2: O1-C2-C3-C4 -155°; O1-C2-C9-C10 23°; C11-C12-C13-C14 -91°; C12-C13-C14-C15 174°; C13-C14-C15-F16 174°, 2.64
3: O1-C2-C3-C4 157°; O1-C2-C9-C10 -27°; C11-C12-C13-C14 84°; C12-C13-C14-C15 177°; C13-C14-C15-F16 55°, 2.78

O=C(c1ccccc1)c1cccc2cnccc12:

1: O1-C2-C3-C4 -22°; O1-C2-C9-C10 136°, 0.00
2: O1-C2-C3-C4 -158°; O1-C2-C9-C10 51°, 2.19

O=C(c1ccccc1)c1ccccc1Cc1cnsn1:

1: O1-C2-C3-C4 -161°; O1-C2-C9-C10 -120°; C13-C14-C15-C16 -120°; C14-C15-C16-C17 -119°, 0.00
2: O1-C2-C3-C4 22°; O1-C2-C9-C10 -134°; C13-C14-C15-C16 73°; C14-C15-C16-C17 80°, 1.24

O=C(c1ccccc1)c1cccnn1:

1: O1-C2-C3-C4 16°; O1-C2-C9-C10 23°, 0.00
2: O1-C2-C3-C4 -11°; O1-C2-C9-C10 12°, 3.39